**Electron affinities of radicals, computed (isolated molecules, 298.15 K, ±0.4 kcal/mol)**

radical: anion; electron affinity (kcal/mol)
C[CH]C(=O)CC: C[CH-]C(=O)CC; 36.9
C=C=CC[O]: C=C=CC[O-]; 47.3